Bonds broken and formed (calculated, gas phase, 298.15 K, bond dissociation enthalpies in kJ/mol, ±2 kJ/mol)

NC(Cl)C(=O)OC[N+](=O)[O-] + methane (C) → COC(=O)C(N)Cl + nitromethane (C[N+](=O)[O-]): ΔH 8.6 kJ/mol
  broken: O-C in NC(Cl)C(=O)OC[N+](=O)[O-] 374.2, C-H in methane (C) 438.0
  formed: O-C in COC(=O)C(N)Cl 380.9, C-H in nitromethane (C[N+](=O)[O-]) 422.7

NC(F)C(=O)OCBr + hydrogen ([H][H]) → COC(=O)C(N)F + hydrogen bromide (Br): ΔH -64.6 kJ/mol
  broken: C-Br in NC(F)C(=O)OCBr 283.4, H-H in hydrogen ([H][H]) 435.4
  formed: C-H in COC(=O)C(N)F 418.7, Br-H in hydrogen bromide (Br) 364.7

NC(F)C(=O)OCC(=O)O + hydrogen chloride (Cl) → O=C(O)CCl + NC(F)C(=O)O: ΔH 1.5 kJ/mol
  broken: C-O in NC(F)C(=O)OCC(=O)O 355.4, Cl-H in hydrogen chloride (Cl) 431.1
  formed: C-Cl in O=C(O)CCl 317.5, O-H in NC(F)C(=O)O 467.5

NC(F)C(=O)OCC(F)(F)F + chlorine (ClCl) → NC(F)C(=O)OC(Cl)C(F)(F)F + hydrogen chloride (Cl): ΔH -104.1 kJ/mol
  broken: C-H in NC(F)C(=O)OCC(F)(F)F 421.3, Cl-Cl in chlorine (ClCl) 242.0
  formed: C-Cl in NC(F)C(=O)OC(Cl)C(F)(F)F 336.3, H-Cl in hydrogen chloride (Cl) 431.1